**Reaction thermochemistry, computed (gas phase, 298.15 K, from a machine-learned potential, ±2 kJ/mol)**

reaction	type	reaction enthalpy (kJ/mol)	ΔG (kJ/mol)
CC#CCC(O)P → CC#CC=CP + O	reverse of the addition of water to the C=C bond	24	-24
CC(C)(C=CP)CCl + Cl → CC(C)(C)C=CP + ClCl	reverse of the chlorination of a saturated carbon	119	117
CCCC(P)Br → CCC=CP + Br	reverse of the addition of hydrogen bromide to the C=C bond	66	20
CC=CP + COC → COCC=CP + C	reverse of the exchange of groups with methane	-18	-12
CP(C)C1CC=CCC1P → CP(C)C=CP + C=CC=C	reverse of the Diels-Alder reaction with 1,3-butadiene	153	89
CS(=O)C(Br)CP → CS(=O)C=CP + Br	reverse of the addition of hydrogen bromide to the C=C bond	70	25
C[Si](C)(C)C(Br)C(P)Br → C[Si](C)(C)C=CP + BrBr	reverse of the addition of bromine to the C=C bond	110	57
CC=CP + CF → FCC=CP + C	reverse of the exchange of groups with methane	-17	-12